# Computed bond dissociation enthalpies of OC1CCC(Cl)C1 (isolated molecules, 298.15 K, ±1.8 kJ/mol)

{"bond": "C-Cl", "radicals_formed": "OC1C[CH]CC1 + [Cl]", "bond_dissociation_enthalpy_kj_per_mol": 349}
{"bond": "C-O", "radicals_formed": "[OH] + ClC1C[CH]CC1", "bond_dissociation_enthalpy_kj_per_mol": 390}
{"bond": "C-H", "radicals_formed": "O[C]1CCC(Cl)C1 + [H]", "bond_dissociation_enthalpy_kj_per_mol": 395}
{"bond": "C-H", "radicals_formed": "OC1CC[C](Cl)C1 + [H]", "bond_dissociation_enthalpy_kj_per_mol": 400}
{"bond": "C-H", "radicals_formed": "OC1C[CH]C(Cl)C1 + [H]", "bond_dissociation_enthalpy_kj_per_mol": 401}
{"bond": "C-H", "radicals_formed": "OC1[CH]C(Cl)CC1 + [H]", "bond_dissociation_enthalpy_kj_per_mol": 406}
{"bond": "C-H", "radicals_formed": "OC1[CH]CC(Cl)C1 + [H]", "bond_dissociation_enthalpy_kj_per_mol": 407}
{"bond": "O-H", "radicals_formed": "[O]C1CCC(Cl)C1 + [H]", "bond_dissociation_enthalpy_kj_per_mol": 441}